Conformers (calculated, gas phase, atoms numbered as in the SMILES, hydrogens last, machine-learned potential, ±0.1 kcal/mol)

**O=C([C@@H]1CC[C@H]2CCCC[C@@H]2C1)n1nnc(B(O)O)n1**

conformer	shape	ΔE (kcal/mol)
1	O1-C2-C3-C4 22°; O1-C2-N13-N14 -175°; N15-C16-B17-O18 -180°; C16-B17-O18-H38 0°; C16-B17-O19-H39 0°; C2 on C3 equatorial; C7 on C6 equatorial; C10 on C11 equatorial; C5 on C6 equatorial; C12 on C11 equatorial	0.00
2	O1-C2-C3-C4 101°; O1-C2-N13-N14 -4°; N15-C16-B17-O18 -179°; C16-B17-O18-H38 -180°; C16-B17-O19-H39 0°; C2 on C3 equatorial; C7 on C6 equatorial; C10 on C11 equatorial; C5 on C6 equatorial; C12 on C11 equatorial	0.39
3	O1-C2-C3-C4 22°; O1-C2-N13-N14 4°; N15-C16-B17-O18 -1°; C16-B17-O18-H38 0°; C16-B17-O19-H39 0°; C2 on C3 equatorial; C7 on C6 equatorial; C10 on C11 equatorial; C5 on C6 equatorial; C12 on C11 equatorial	0.97
4	O1-C2-C3-C4 101°; O1-C2-N13-N14 -4°; N15-C16-B17-O18 180°; C16-B17-O18-H38 0°; C16-B17-O19-H39 0°; C2 on C3 equatorial; C7 on C6 equatorial; C10 on C11 equatorial; C5 on C6 equatorial; C12 on C11 equatorial	1.08
5	O1-C2-C3-C4 22°; O1-C2-N13-N14 -175°; N15-C16-B17-O18 4°; C16-B17-O18-H38 -180°; C16-B17-O19-H39 -179°; C2 on C3 equatorial; C7 on C6 equatorial; C10 on C11 equatorial; C5 on C6 equatorial; C12 on C11 equatorial	6.07

**O=C([C@@H]1CC[C@H]2CCCC[C@H]2C1)n1nnc(B(O)O)n1**

conformer	shape	ΔE (kcal/mol)
1	O1-C2-C3-C4 100°; O1-C2-N13-N14 -4°; N15-C16-B17-O18 1°; C16-B17-O18-H38 0°; C16-B17-O19-H39 -180°; C2 on C3 equatorial; C7 on C6 equatorial; C10 on C11 axial; C5 on C6 axial; C12 on C11 equatorial	0.00
2	O1-C2-C3-C4 14°; O1-C2-N13-N14 -169°; N15-C16-B17-O18 180°; C16-B17-O18-H38 0°; C16-B17-O19-H39 0°; C2 on C3 axial; C7 on C6 axial; C10 on C11 equatorial; C5 on C6 equatorial; C12 on C11 axial	1.02
3	O1-C2-C3-C4 22°; O1-C2-N13-N14 -175°; N15-C16-B17-O18 3°; C16-B17-O18-H38 180°; C16-B17-O19-H39 180°; C2 on C3 equatorial; C7 on C6 equatorial; C10 on C11 axial; C5 on C6 axial; C12 on C11 equatorial	5.63
4	O1-C2-C3-C4 99°; O1-C2-N13-N14 174°; N15-C16-B17-O18 -4°; C16-B17-O18-H38 180°; C16-B17-O19-H39 180°; C2 on C3 equatorial; C7 on C6 equatorial; C10 on C11 axial; C5 on C6 axial; C12 on C11 equatorial	5.80
5	O1-C2-C3-C4 100°; O1-C2-N13-N14 -5°; N15-C16-B17-O18 2°; C16-B17-O18-H38 -180°; C16-B17-O19-H39 -180°; C2 on C3 equatorial; C7 on C6 equatorial; C10 on C11 axial; C5 on C6 axial; C12 on C11 equatorial	5.98

**O=C([C@@H]1CC[C@@H]2CSC[C@@H]21)N(CCO)c1ccncn1**

conformer	shape	ΔE (kcal/mol)
1	O1-C2-C3-C4 2°; O1-C2-N11-C12 6°; C2-N11-C12-C13 73°; N11-C12-C13-O14 67°; C12-C13-O14-H36 -173°	0.00
2	O1-C2-C3-C4 11°; O1-C2-N11-C12 13°; C2-N11-C12-C13 72°; N11-C12-C13-O14 58°; C12-C13-O14-H36 10°; hydrogen bond O14-H···N20 1.96 Å	0.04
3	O1-C2-C3-C4 18°; O1-C2-N11-C12 -165°; C2-N11-C12-C13 86°; N11-C12-C13-O14 -66°; C12-C13-O14-H36 163°	0.76
4	O1-C2-C3-C4 126°; O1-C2-N11-C12 -7°; C2-N11-C12-C13 -75°; N11-C12-C13-O14 -67°; C12-C13-O14-H36 172°	1.38
5	O1-C2-C3-C4 25°; O1-C2-N11-C12 8°; C2-N11-C12-C13 82°; N11-C12-C13-O14 -55°; C12-C13-O14-H36 -34°; hydrogen bond O14-H···O1 2.12 Å	2.00

**O=C([C@@H]1CC[C@H]2CSC[C@@H]21)N(CCO)c1ccncn1**

conformer	shape	ΔE (kcal/mol)
1	O1-C2-C3-C4 27°; O1-C2-N11-C12 -177°; C2-N11-C12-C13 84°; N11-C12-C13-O14 78°; C12-C13-O14-H36 -23°; hydrogen bond O14-H···N20 1.90 Å	0.00
2	O1-C2-C3-C4 30°; O1-C2-N11-C12 8°; C2-N11-C12-C13 76°; N11-C12-C13-O14 68°; C12-C13-O14-H36 -15°; hydrogen bond O14-H···N20 1.94 Å	0.77
3	O1-C2-C3-C4 24°; O1-C2-N11-C12 7°; C2-N11-C12-C13 81°; N11-C12-C13-O14 -55°; C12-C13-O14-H36 -32°; hydrogen bond O14-H···O1 2.06 Å	2.01
4	O1-C2-C3-C4 88°; O1-C2-N11-C12 -171°; C2-N11-C12-C13 -103°; N11-C12-C13-O14 67°; C12-C13-O14-H36 -170°	2.36
5	O1-C2-C3-C4 53°; O1-C2-N11-C12 1°; C2-N11-C12-C13 83°; N11-C12-C13-O14 -60°; C12-C13-O14-H36 -21°; hydrogen bond O14-H···O1 1.98 Å	2.55